**Proton affinities, calculated (gas phase, 298.15 K, ±2 kJ/mol)**

CN(CCO)C(=O)CBr

ion formed: atom; proton affinity (kJ/mol)
CN(CCO)C(=[OH+])CBr: O; 920.3

O=[N+]([O-])COCOCBr

O=[N+]([O-])COC[OH+]CBr: O; 778.4

CN(C)c1ccnc(Br)n1

CN(C)c1cc[nH+]c(Br)n1: N; 961.3
CN(C)c1ccnc(Br)[nH+]1: N; 924.0
C[NH+](C)c1ccnc(Br)n1: N; 872.3

N#CCOc1ccccc1

[NH+]#CCOc1ccccc1: N; 775.3
N#CC[OH+]c1ccccc1: O; 734.5

COc1cccc(NCO)c1

COc1cccc([NH2+]CO)c1: N; 908.9
C[OH+]c1cccc(NCO)c1: O; 808.9

O=C(COc1ccccc1)OP(=O)(O)O

O=C(COc1ccccc1)OP(O)(O)=[OH+]: O; 862.9
O=P(O)(O)OC(=[OH+])COc1ccccc1: O; 808.8
O=C(COc1ccccc1)[OH+]P(=O)(O)O: O; 732.6

CC1C(Cl)CCC1OCC=O

CC1C(Cl)CCC1[OH+]CC=O: O; 849.4
CC1C(Cl)CCC1OCC=[OH+]: O; 840.9

COC(=O)C1CC(Cl)C(=O)O1

COC(=O)C1CC(Cl)C(=[OH+])O1: O; 821.8
COC(=[OH+])C1CC(Cl)C(=O)O1: O; 820.5
COC(=O)C1CC(Cl)C(=O)[OH+]1: O; 767.6
C[OH+]C(=O)C1CC(Cl)C(=O)O1: O; 744.3